## Calculated bonds broken and formed (isolated molecules, 298.15 K, bond dissociation enthalpies in kJ/mol, ±3 kJ/mol)

C[Si](C)(C)C1CCC(Cc2cnccn2)NC1 + O -> Oc1cnccn1 + CC1CCC([Si](C)(C)C)CN1: ΔH 15.0 kJ/mol
  broken: C-C in C[Si](C)(C)C1CCC(Cc2cnccn2)NC1 423.7, O-H in O 496.4
  formed: C-O in Oc1cnccn1 477.8, C-H in CC1CCC([Si](C)(C)C)CN1 427.3